Calculated positions (Å), relaxed positions (Å), forces (eV/Å, ±0.009) and work on the way back, half of force times distance (eV), distorted molecules. Atoms in the order of the SMILES, hydrogens last

C=C(C)CC(=O)S:

atom x y z x0 y0 z0 Fx Fy Fz work
C1 0.631 0.976 -1.428 0.559 1.056 -1.389 -5.300 -2.156 2.109 0.146
C2 -0.112 0.492 -0.359 -0.149 0.527 -0.388 -0.003 1.461 -5.645 0.107
C3 -1.500 0.063 -0.623 -1.551 0.030 -0.560 -1.693 -1.339 3.859 0.187
C4 0.395 0.360 0.950 0.430 0.400 0.993 2.978 0.836 2.699 0.127
C5 0.455 -1.049 1.499 0.491 -1.032 1.498 1.800 0.534 -2.914 0.038
O6 0.019 -1.342 2.533 -0.003 -1.393 2.534 -1.461 -1.097 3.185 0.046
S7 1.383 -2.232 0.503 1.377 -2.213 0.495 0.092 1.061 -1.109 0.014
H8 0.157 1.215 -2.340 0.139 1.154 -2.380 -0.404 -0.255 -0.903 0.029
H9 1.470 1.423 -1.232 1.569 1.413 -1.236 4.997 2.058 0.881 0.235
H10 -2.221 0.595 0.105 -2.227 0.552 0.119 1.062 -0.698 -0.930 0.005
H11 -1.593 -1.018 -0.327 -1.618 -1.033 -0.319 0.031 0.736 0.012 -0.006
H12 -1.985 0.075 -1.546 -1.899 0.176 -1.579 0.120 0.662 -1.933 0.070
H13 1.464 0.803 1.023 1.443 0.805 1.018 -1.467 -0.887 -0.241 0.015
H14 -0.135 0.900 1.727 -0.180 0.939 1.719 -0.561 0.199 -0.128 0.017
H15 1.595 -1.311 -0.544 1.618 -1.380 -0.526 -0.190 -1.115 1.058 0.046

Sum of the work: 1.078 eV. Energy above the relaxed shape: 1.102 eV

CC(C)CCC[S@](C)=O:

atom x y z x0 y0 z0 Fx Fy Fz work
C1 -2.420 -2.443 -0.307 -2.375 -2.443 -0.267 3.413 -1.622 3.611 0.149
C2 -0.920 -1.746 -0.650 -0.998 -1.875 -0.588 -2.171 -5.421 3.170 0.533
C3 -0.788 -1.733 -2.147 -0.837 -1.700 -2.094 -1.587 6.581 2.768 0.221
C4 -0.795 -0.482 0.242 -0.781 -0.565 0.167 -0.907 -0.859 -3.010 0.142
C5 0.608 0.022 0.078 0.623 0.011 0.025 1.407 2.163 -3.087 0.080
C6 0.760 1.345 0.850 0.814 1.243 0.892 6.927 -8.601 4.179 0.713
S7 2.391 2.096 0.718 2.471 1.915 0.647 0.733 -6.556 1.944 0.554
C8 2.153 3.369 1.755 2.249 3.365 1.681 2.657 5.562 -4.853 0.296
O9 2.562 2.341 -0.672 2.528 2.396 -0.756 0.261 2.099 -3.370 0.195
H10 -2.623 -3.400 -0.821 -2.530 -3.402 -0.763 0.489 0.423 0.341 0.032
H11 -3.082 -1.765 -0.634 -3.156 -1.762 -0.606 -2.818 2.462 -1.006 0.094
H12 -2.601 -2.600 0.949 -2.502 -2.591 0.806 0.636 0.429 -3.630 0.293
H13 -0.277 -2.627 -0.240 -0.242 -2.587 -0.241 -0.294 1.780 -0.439 0.031
H14 -1.737 -0.998 -2.366 -1.561 -0.973 -2.470 2.663 -1.205 -0.625 0.252
H15 -0.943 -2.583 -2.623 -1.013 -2.644 -2.611 -0.697 -3.992 -1.711 0.136
H16 0.217 -1.357 -2.301 0.159 -1.354 -2.364 -0.210 0.520 -1.056 0.040
H17 -1.634 0.192 -0.189 -1.514 0.172 -0.181 1.553 -0.412 0.978 0.101
H18 -1.010 -0.737 1.271 -0.991 -0.733 1.227 -0.167 -0.051 0.154 -0.005
H19 0.909 0.209 -1.084 0.826 0.287 -1.011 -1.125 -0.145 2.507 0.133
H20 1.402 -0.711 0.323 1.359 -0.747 0.304 -0.683 0.339 0.582 0.003
H21 0.165 2.035 0.751 0.109 2.033 0.624 -6.860 6.776 -1.633 0.289
H22 0.699 0.944 1.967 0.712 1.010 1.955 0.091 1.260 -1.779 0.053
H23 3.209 3.896 1.635 3.168 3.942 1.622 -2.243 -0.573 0.778 0.028
H24 1.964 3.069 2.666 2.068 3.056 2.709 -0.890 -1.509 4.673 0.064
H25 1.398 4.004 1.295 1.416 3.948 1.292 -0.178 0.552 0.515 -0.018

Sum of the work: 4.408 eV. Energy above the relaxed shape: 4.405 eV

CC(=O)OCC(=N)[SiH3]:

atom x y z x0 y0 z0 Fx Fy Fz work
C1 -1.884 1.369 1.533 -1.807 1.350 1.507 -1.627 -1.102 -4.759 0.010
C2 -0.596 1.494 0.876 -0.524 1.252 0.742 1.400 -4.252 -5.214 0.914
O3 0.575 1.588 1.152 0.570 1.525 1.159 -2.626 0.850 0.407 -0.019
O4 -0.953 0.903 -0.559 -0.742 0.792 -0.512 3.980 1.927 1.465 0.347
C5 0.374 0.822 -1.236 0.435 0.667 -1.322 -3.851 -5.562 -4.261 0.497
C6 1.081 -0.743 -1.039 1.215 -0.579 -0.979 8.659 12.700 -5.838 1.446
N7 2.434 -0.520 -1.424 2.422 -0.629 -1.400 -4.176 -3.941 1.417 0.257
Si8 0.400 -1.883 -0.170 0.354 -1.991 -0.056 -5.450 -8.203 5.573 0.886
H9 -2.714 1.703 0.896 -2.532 1.935 0.946 0.558 1.366 0.633 0.225
H10 -2.263 0.384 1.608 -2.219 0.351 1.642 0.843 -1.499 0.510 0.052
H11 -1.526 1.761 2.323 -1.616 1.804 2.472 -0.147 3.173 6.945 0.592
H12 0.062 0.636 -2.487 0.062 0.595 -2.341 0.780 0.956 3.524 0.238
H13 1.007 1.658 -1.178 1.070 1.543 -1.217 0.890 0.681 0.603 -0.023
H14 2.859 -1.521 -1.329 2.860 -1.516 -1.156 -0.373 1.955 -0.160 -0.009
H15 1.258 -3.044 0.115 1.369 -3.049 0.096 0.456 -0.008 -0.287 0.028
H16 -0.079 -1.597 1.256 -0.133 -1.563 1.269 0.211 0.473 -0.891 -0.003
H17 -0.794 -2.502 -0.896 -0.787 -2.488 -0.848 0.469 0.486 0.332 0.013

Sum of the work: 5.451 eV. Energy above the relaxed shape: 5.432 eV

C=C/C=C\C=C/C=O:

atom x y z x0 y0 z0 Fx Fy Fz work
C1 2.714 -1.654 -1.318 2.702 -1.638 -1.305 0.149 -0.448 1.277 0.004
C2 1.660 -0.924 -1.052 1.617 -0.897 -1.040 -2.922 1.644 0.859 0.090
C3 1.000 -0.847 0.298 1.015 -0.853 0.279 1.570 -0.636 -1.537 0.028
C4 -0.067 -0.122 0.640 -0.074 -0.145 0.652 -0.340 -0.454 1.117 0.013
C5 -0.858 0.680 -0.220 -0.841 0.713 -0.225 0.198 0.965 -1.509 0.021
C6 -1.941 1.410 0.110 -1.934 1.433 0.110 0.122 0.206 0.752 0.003
C7 -2.546 1.504 1.470 -2.546 1.467 1.440 3.792 -3.709 -1.708 0.094
O8 -3.515 2.109 1.676 -3.519 2.146 1.695 -3.384 2.446 1.291 0.064
H9 3.147 -2.225 -0.529 3.170 -2.236 -0.535 0.400 -0.378 0.347 0.006
H10 3.149 -1.695 -2.254 3.138 -1.663 -2.292 0.742 -0.076 -1.693 0.027
H11 1.135 -0.332 -1.825 1.173 -0.314 -1.834 0.660 -0.426 0.273 0.007
H12 1.473 -1.463 1.047 1.504 -1.459 1.033 0.065 -0.023 0.250 -0.001
H13 -0.394 -0.202 1.670 -0.388 -0.230 1.683 0.102 -0.029 -0.045 0.000
H14 -0.486 0.782 -1.259 -0.502 0.787 -1.251 -0.457 -0.171 0.640 0.006
H15 -2.423 2.020 -0.619 -2.425 2.047 -0.633 -0.251 0.274 -0.486 0.007
H16 -2.056 0.779 2.186 -2.089 0.843 2.223 -0.446 0.816 0.169 0.037

Sum of the work: 0.407 eV. Energy above the relaxed shape: 0.405 eV

O=C(O)[C@H](O)N[C@H]1CO1:

atom x y z x0 y0 z0 Fx Fy Fz work
O1 2.128 -2.094 -0.893 2.152 -2.110 -0.934 -1.207 -0.849 -1.247 0.018
C2 1.839 -1.065 -0.324 1.859 -1.121 -0.319 -5.238 -6.492 -5.720 0.115
O3 2.657 -0.538 0.302 2.749 -0.355 0.304 10.704 6.460 6.807 1.090
C4 0.546 -0.528 -0.077 0.404 -0.673 -0.171 -6.651 -1.502 -3.034 0.724
O5 -0.487 -1.215 -1.090 -0.374 -1.290 -1.161 4.334 -3.046 -1.222 0.402
N6 0.308 0.847 -0.160 0.344 0.764 -0.198 -1.058 -1.955 3.836 -0.011
C7 -1.002 1.355 0.472 -0.837 1.362 0.357 17.670 9.927 -3.456 1.691
C8 -2.128 0.926 0.552 -2.099 0.658 0.576 4.005 -16.879 -3.147 2.282
O9 -1.251 0.954 1.719 -1.171 0.937 1.654 0.195 -0.598 1.763 -0.044
H10 2.449 0.354 0.558 2.268 0.435 0.601 -0.374 0.733 0.600 0.076
H11 0.210 -0.957 0.835 0.075 -0.977 0.828 -0.204 -0.018 1.120 0.010
H12 0.199 -2.135 -1.654 0.177 -1.996 -1.527 -2.634 4.064 2.760 0.487
H13 0.685 1.119 -0.993 0.490 1.105 -1.141 -0.031 1.959 -2.753 0.193
H14 -0.782 2.437 0.406 -0.844 2.434 0.204 -0.515 -0.213 -0.036 0.020
H15 -2.920 1.057 0.747 -3.026 1.213 0.629 -18.575 5.110 3.524 1.175
H16 -2.102 -0.332 0.259 -2.169 -0.385 0.298 -0.421 3.297 0.206 -0.069

Sum of the work: 8.160 eV. Energy above the relaxed shape: 8.578 eV

O=C(O)Cc1ncccc1CCl:

atom x y z x0 y0 z0 Fx Fy Fz work
O1 0.595 0.852 2.284 0.570 0.899 2.315 -3.395 0.477 0.066 0.055
C2 -0.568 0.333 2.325 -0.428 0.226 2.347 8.559 -0.371 -0.208 0.617
O3 -1.035 -0.062 3.456 -1.084 -0.046 3.490 -1.992 0.610 2.476 0.096
C4 -1.015 -0.415 1.185 -1.128 -0.375 1.156 -8.227 6.151 4.539 0.522
C5 -0.364 -0.523 0.069 -0.208 -0.589 -0.013 8.242 -3.570 -10.862 1.206
N6 0.010 -1.872 -0.167 0.226 -1.842 -0.167 2.893 0.218 -1.398 0.316
C7 1.078 -2.207 -1.137 1.046 -2.106 -1.187 -2.409 6.641 -1.413 0.409
C8 1.548 -1.171 -2.120 1.464 -1.147 -2.098 -1.958 -1.273 4.038 0.111
C9 1.057 0.134 -1.858 1.010 0.153 -1.930 2.294 -0.639 -5.826 0.150
C10 0.150 0.421 -0.957 0.164 0.454 -0.870 -2.997 2.369 5.019 0.236
C11 -0.208 1.919 -0.796 -0.314 1.854 -0.670 -6.927 -7.503 5.891 0.982
Cl12 -2.126 2.033 -1.282 -2.010 2.058 -1.242 1.607 0.150 -0.077 0.094
H13 -0.597 0.465 4.160 -0.599 0.402 4.195 -0.175 -0.501 -0.591 0.006
H14 -1.415 -1.278 1.480 -1.561 -1.328 1.446 -1.450 -3.492 1.290 0.171
H15 -1.981 0.292 1.039 -1.948 0.299 0.896 0.979 -1.421 -0.397 0.040
H16 1.455 -3.102 -1.498 1.378 -3.131 -1.274 -0.243 -2.580 0.857 0.143
H17 2.189 -1.438 -2.943 2.125 -1.411 -2.909 0.171 0.086 0.077 -0.003
H18 1.231 0.917 -2.718 1.311 0.936 -2.615 -0.008 -1.275 2.021 0.092
H19 -0.433 2.042 0.309 -0.299 2.147 0.374 1.227 0.801 -1.573 0.073
H20 0.289 2.523 -1.317 0.283 2.552 -1.247 3.808 5.121 -3.928 -0.075

Sum of the work: 5.240 eV. Energy above the relaxed shape: 5.287 eV